## Calculated effects of one substituent (isolated molecules)

### Length of the C-C bond

substituent: molecule | length of the C-C bond (Å)
tert-butyl: CC(C)(C)CC(=O)Nc1cccc(C(C)(C)C)c1 | 1.514
fluoro: CC(C)(C)c1cccc(NC(=O)CF)c1 | 1.517
aminomethyl: CC(C)(C)c1cccc(NC(=O)CCN)c1 | 1.523
chloro: CC(C)(C)c1cccc(NC(=O)CCl)c1 | 1.523
hydroxy: CC(C)(C)c1cccc(NC(=O)CO)c1 | 1.523
dimethylamino: CN(C)CC(=O)Nc1cccc(C(C)(C)C)c1 | 1.524
amino: CC(C)(C)c1cccc(NC(=O)CN)c1 | 1.525
carboxy: CC(C)(C)c1cccc(NC(=O)CC(=O)O)c1 | 1.526
acetoxy: CC(=O)OCC(=O)Nc1cccc(C(C)(C)C)c1 | 1.526
trifluoromethyl: CC(C)(C)c1cccc(NC(=O)CC(F)(F)F)c1 | 1.527
nitro: CC(C)(C)c1cccc(NC(=O)C[N+](=O)[O-])c1 | 1.534
cyano: CC(C)(C)c1cccc(NC(=O)CC#N)c1 | 1.534

### Length of the C=O bond

substituent: molecule | length of the C=O bond (Å)
cyano: N#CNC(=O)NCF | 1.205
fluoromethyl: O=C(NCF)NCF | 1.208
chloromethyl: O=C(NCF)NCCl | 1.209
methoxycarbonyl: COC(=O)NC(=O)NCF | 1.209
4-(trifluoromethyl)phenyl: O=C(NCF)Nc1ccc(C(F)(F)F)cc1 | 1.211
H: NC(=O)NCF | 1.211
4-chlorophenyl: O=C(NCF)Nc1ccc(Cl)cc1 | 1.212
amino: NNC(=O)NCF | 1.213
propargyl: C#CCNC(=O)NCF | 1.214
aminomethyl: NCNC(=O)NCF | 1.214
allyl: C=CCNC(=O)NCF | 1.215
benzyl: O=C(NCF)NCc1ccccc1 | 1.216

### Length of the N:N bond

substituent: molecule | length of the N:N bond (Å)
4-methoxyphenyl: COc1ccc(-c2cc(CF)[nH]n2)cc1 | 1.341
carboxymethyl: O=C(O)Cc1cc(CF)[nH]n1 | 1.342
acetoxy: CC(=O)Oc1cc(CF)[nH]n1 | 1.344
H: FCc1ccn[nH]1 | 1.344
bromo: FCc1cc(Br)n[nH]1 | 1.347
isopropyl: CC(C)c1cc(CF)[nH]n1 | 1.347